Geometry, calculated (isolated molecules, Å, at the energy minimum)

39
C11H17ClN6O3S
H -1.4944 2.7325 0.9002
H -1.6703 -1.1026 0.0703
H 1.0240 5.2579 -1.4764
H 0.7041 0.1577 1.5635
N -0.0069 -5.6427 0.9966
H 2.3317 -3.5258 1.0365
H -0.9833 0.7093 1.5195
C 0.8543 4.8827 -0.4677
C -0.1039 0.3094 -0.3985
O 1.3843 -1.8842 0.3511
C -1.7104 -3.6942 -0.0684
C 0.0021 0.8060 1.0410
H -1.2464 4.4168 -0.6893
N -0.2560 3.4248 -2.8703
N 0.5080 2.1704 1.1142
C -0.0739 2.8244 -1.5054
Cl -0.5217 4.3610 2.2392
O -1.3701 3.8398 -3.1482
O 0.7202 3.4601 -3.6006
H 0.6587 5.7314 0.1814
N 2.1777 -5.5370 1.5822
H 0.9550 2.4800 -1.4740
H -2.3808 -3.2606 0.6714
H 1.0843 -7.3084 1.7916
N -0.3147 -3.3879 0.2475
C -0.7197 -1.0820 -0.4663
C 0.2181 -2.1373 0.0859
H -1.8183 -4.7718 -0.0514
H -0.9433 -1.3397 -1.5048
H 0.9834 2.3333 1.9874
S -1.1612 1.3712 -1.4391
C 0.4535 -4.4280 0.7701
H 1.7653 4.3881 -0.1299
H -1.9629 -3.3198 -1.0560
C -0.3129 3.9056 -0.4487
C 1.0925 -6.2758 1.4920
C -0.5036 3.1847 0.8880
H 0.8900 0.2909 -0.8448
N 1.7474 -4.3406 1.1103

Structure: C[C@@H]1[C@H](Cl)NC[C@@H](CC(=O)N(C)c2ncn[nH]2)S[C@H]1[N+](=O)[O-]

39
C11H17ClN6O3S
N -0.5136 2.2966 1.7381
N -0.3281 4.5982 0.9579
O 1.3940 2.7007 0.5809
C 0.3313 -2.0264 -2.6681
H 2.3234 -4.1918 -0.7096
N -1.0771 5.7270 1.0067
H -0.0116 -4.1428 0.0333
H -1.6220 1.8426 3.4533
Cl 1.7065 -1.7087 -3.8668
C 0.7883 -0.1790 -1.0831
N -0.1014 -0.8571 -2.0151
H -0.9916 0.4346 2.5772
H 0.7599 0.8935 -1.2805
H 0.3663 -4.0889 -2.2356
C 0.3326 -0.4130 0.3501
H 1.8253 -0.4937 -1.2176
C 0.6876 1.9148 1.1982
H 2.6740 -2.5018 -1.0336
H -2.9547 5.9925 1.8912
C -2.1400 5.3259 1.6725
C -0.0594 -3.1413 -0.3992
C 2.2021 -3.3917 -1.4402
O -2.2083 -2.2744 0.1138
H 0.9602 0.1143 2.3634
C -0.9720 3.6031 1.5853
S 0.5677 -2.1154 0.9277
H -0.7366 -0.2061 0.4026
H -0.5300 -0.2201 -2.6666
H 0.5714 4.5402 0.5125
C 0.7167 -3.1901 -1.7286
C 1.1016 0.4672 1.3424
H -2.3709 1.3431 1.9390
H 2.1662 0.4313 1.1200
N -2.1311 4.0193 2.0572
O -1.9962 -3.5437 -1.6265
H 2.7216 -3.6745 -2.3503
N -1.5555 -2.9507 -0.6534
C -1.4268 1.4192 2.4722
H -0.4696 -2.3527 -3.3210

Structure: C[C@@H]1[C@H](Cl)NC[C@H](CC(=O)N(C)c2ncn[nH]2)S[C@H]1[N+](=O)[O-]

24
C8H13NO2
H -2.8495 -2.4132 -1.3252
C -0.1561 1.4330 0.6673
C -0.0129 -0.7478 -0.1479
N 1.7167 0.1253 2.3756
H 2.0661 -0.5130 -0.8099
C -2.0874 -0.3473 -1.6755
H 2.3057 -0.1155 3.1512
O -0.6749 0.1100 0.8015
H 0.3592 -1.6036 0.4199
H -2.3429 -0.3681 -2.7235
C 2.2356 0.9136 1.3993
H -2.2058 0.6087 -1.1888
H -0.5038 -1.8592 -1.9502
C 1.1531 0.0715 -0.7204
C 1.2959 1.2506 0.2540
C -0.9727 -1.2327 -1.2015
O 3.3890 1.3034 1.4119
H -2.6853 -1.3887 0.1797
H -0.2918 1.9388 1.6211
H 0.8867 0.4494 -1.7075
H 1.7078 2.1309 -0.2322
H 0.7533 -0.1617 2.3511
C -2.3877 -1.5661 -0.8421
H -0.6986 1.9817 -0.1079

Structure: NC(=O)[C@@H]1CO[C@@H](C2CC2)C1

24
C8H13NO2
O -0.2930 -1.3106 -0.1592
H -1.5036 -2.1851 1.2314
C 1.4556 1.1958 -2.2912
H -0.1256 1.5965 0.7061
H -2.5425 0.3421 1.5518
H 1.8526 0.4091 -0.2609
H 0.9984 -0.6900 3.3660
H 2.2723 1.8966 -2.2198
C -1.5358 0.0253 1.2953
C -1.5113 -1.3210 0.5712
H 0.7402 -1.0909 1.6875
H 1.1401 -0.8961 -2.9705
H -0.8209 -0.0399 -1.6866
H 0.6004 1.5500 -2.8480
C 1.1931 0.3001 -1.1125
H 2.8198 -0.5592 -2.3544
H -1.6122 1.5851 -0.2344
H -2.3624 -1.3984 -0.1135
C 1.7810 -0.2695 -2.3686
C -0.7493 0.0033 2.5939
C -0.2237 -0.0143 -0.7662
N 0.4727 -0.5891 2.5175
O -1.1728 0.5099 3.6159
C -0.8733 0.9503 0.2494

Structure: NC(=O)[C@@H]1CO[C@H](C2CC2)C1

20
C8H9NO2
C -1.4421 0.4257 0.6590
C -0.1669 2.3411 1.3824
C 1.1930 2.9893 1.3423
H 0.5623 0.7466 0.2908
H 1.9727 2.3195 0.9868
H 0.9296 -3.8231 -2.4326
O -1.1191 2.8533 1.9345
H 2.4236 -1.6823 -1.6349
N -0.2537 1.1338 0.7315
C -0.6908 -2.7072 -1.3369
C 0.6131 -2.9719 -1.8573
O 0.6625 -1.0283 -0.7603
H 1.1425 3.8563 0.6861
H -1.5722 -3.3156 -1.4340
H 1.4383 3.3398 2.3410
H -2.2609 0.9149 1.1632
C 1.3900 -1.9297 -1.4813
H -2.5952 -1.1922 0.0606
C -0.6172 -1.5162 -0.6770
C -1.6093 -0.7537 0.0362

Structure: CC(=O)N/C=C\c1ccco1

17
C5H9FOS
H -0.2586 2.0306 2.2483
C 2.0560 -1.6037 -0.4131
H -1.6192 0.9230 1.9394
H -2.6301 -0.5890 -0.9754
C -0.9728 0.2872 -0.6235
S 1.4679 -0.4146 -1.6425
F 0.2027 0.0883 2.0493
H 3.1414 -1.6196 -0.4878
O -2.3246 0.1710 -0.4726
C -0.5921 1.1670 1.6760
C -0.4430 1.4185 0.1909
C -0.2643 -0.5433 -1.4016
H 0.6031 1.5846 -0.0529
H -0.7840 -1.3334 -1.9354
H 1.7579 -1.2896 0.5834
H 1.6690 -2.5969 -0.6275
H -1.0093 2.3197 -0.0552

Structure: CS/C=C(/O)CCF